Computed deprotonation enthalpies (isolated molecules, 298.15 K, ±0.6 kcal/mol):

C(=NC1CCCC1)C1CCCN1

ion formed: atom; deprotonation enthalpy (kcal/mol)
C(=NC1CCCC1)C1CCC[N-]1: N; 384.2

C(=NC1CCCNC1)c1n[nH]c2c1CCN2

C(=NC1CCCNC1)c1n[n-]c2c1CCN2: N; 344.0
C(=NC1CCCNC1)c1n[nH]c2c1CC[N-]2: N; 356.6
C(=NC1CCC[N-]C1)c1n[nH]c2c1CCN2: N; 387.8

C(=NC1CCCOC1)c1cc[nH]n1

C(=NC1CCCOC1)c1cc[n-]n1: N; 343.9